Computed bond strengths of CC(=O)c1ncc(C(=O)O)cn1 (isolated molecules, 298.15 K, machine-learned potential, ±2 kJ/mol)

{"bond": "O-H", "radicals_formed": "CC(=O)c1ncc(C([O])=O)cn1 + [H] (hydrogen atom)", "bond_dissociation_enthalpy_kj_per_mol": 467.3}
{"bond": "C-O", "radicals_formed": "CC(=O)c1ncc([C]=O)cn1 + [OH] (hydroxyl radical)", "bond_dissociation_enthalpy_kj_per_mol": 462.4}
{"bond": "C-H", "radicals_formed": "CC(=O)c1n[c]c(C(=O)O)cn1 + [H] (hydrogen atom)", "bond_dissociation_enthalpy_kj_per_mol": 449.7}
{"bond": "C-C", "radicals_formed": "CC(=O)c1nc[c]cn1 + O=[C]O", "bond_dissociation_enthalpy_kj_per_mol": 445.4}
{"bond": "C-H", "radicals_formed": "[CH2]C(=O)c1ncc(C(=O)O)cn1 + [H] (hydrogen atom)", "bond_dissociation_enthalpy_kj_per_mol": 398.9}
{"bond": "C-C", "radicals_formed": "C[C]=O (acetyl radical) + O=C(O)c1cn[c]nc1", "bond_dissociation_enthalpy_kj_per_mol": 379.8}
{"bond": "C-C", "radicals_formed": "[CH3] (methyl radical) + O=[C]c1ncc(C(=O)O)cn1", "bond_dissociation_enthalpy_kj_per_mol": 359.3}